A relaxed molecule: computed positions (Å); atoms in no particular order

atom,x (Å),y (Å),z (Å)
C1,1.154,-2.321,0.279
O2,1.382,0.878,-0.070
O3,0.814,2.959,1.286
H4,-1.309,4.482,1.473
H5,0.984,-3.541,-2.170
H6,-1.857,1.160,0.491
H7,1.633,-1.224,-1.490
H8,-1.177,-1.034,-0.340
C9,-1.403,3.478,1.884
H10,-0.659,-3.241,-1.608
C11,0.237,-2.764,-2.011
H12,-0.019,-2.337,-2.981
H13,-2.426,3.134,1.772
H14,1.344,2.274,0.798
H15,1.559,-1.573,0.960
C16,-0.814,1.434,0.535
C17,0.174,0.599,-0.104
C18,0.754,-1.699,-1.054
C19,-0.304,-0.622,-0.853
H20,0.288,-2.789,0.754
H21,-1.152,3.531,2.943
C22,-0.449,2.568,1.195
H23,-0.665,-0.262,-1.823
H24,1.911,-3.090,0.133

Bonds of each atom but hydrogen, with their lengths:
C1: H15 1.090, C18 1.524, H20 1.093, H24 1.089
O2: C17 1.240
O3: H14 0.994, C22 1.325
C9: H4 1.089, H13 1.085, H21 1.090, C22 1.488
C11: H5 1.090, H10 1.092, H12 1.090, C18 1.522
C16: H6 1.079, C17 1.443, C22 1.362
C17: O2 1.240, C16 1.443, C19 1.510
C18: C1 1.524, H7 1.090, C11 1.522, C19 1.523
C19: H8 1.093, C17 1.510, C18 1.523, H23 1.096
C22: O3 1.325, C9 1.488, C16 1.362

Double bonds: O2=C17, C16=C22

SMILES: C/C(O)=C/C(=O)CC(C)C

Atoms in the order of the SMILES: C9, C22, O3, C16, C17, O2, C19, C18, C1, C11